# Proton affinities, computed (gas phase, 298.15 K, from a machine-learned potential, ±2 kJ/mol)

## NC(=O)CC(=O)OP(=O)(O)O

ion formed                  atom  proton affinity (kJ/mol)
NC(=O)CC(=O)OP(O)(O)=[OH+]  O     889.8
NC(=[OH+])CC(=O)OP(=O)(O)O  O     881.5

## NCC(=O)OP(=O)(O)O

ion formed              atom  proton affinity (kJ/mol)
[NH3+]CC(=O)OP(=O)(O)O  N     887.7
NCC(=[OH+])OP(=O)(O)O   O     833.9